Bond strengths of CC(=O)NC(O)C(=O)CO (calculated, isolated molecules, 298.15 K, from a machine-learned potential, ±2 kJ/mol):

| bond | radicals formed | bond dissociation enthalpy (kJ/mol) |
| --- | --- | --- |
| N-H | CC(=O)[N]C(O)C(=O)CO + hydrogen atom ([H]) | 461 |
| O-H | CC(=O)NC(O)C(=O)C[O] + hydrogen atom ([H]) | 457 |
| O-H | CC(=O)NC([O])C(=O)CO + hydrogen atom ([H]) | 451 |
| C-H | [CH2]C(=O)NC(O)C(=O)CO + hydrogen atom ([H]) | 412 |
| C-N | acetyl radical (C[C]=O) + [NH]C(O)C(=O)CO | 405 |
| C-C | methyl radical ([CH3]) + O=[C]NC(O)C(=O)CO | 382 |
| C-O | [CH2]C(=O)C(O)NC(C)=O + hydroxyl radical ([OH]) | 369 |
| C-C | CC(=O)NC(O)[C]=O + [CH2]O | 362 |
| C-N | CC([NH])=O + O=C([CH]O)CO | 343 |
| C-O | CC(=O)N[CH]C(=O)CO + hydroxyl radical ([OH]) | 337 |
| C-C | CC(=O)N[CH]O + O=[C]CO | 336 |
| C-H | CC(=O)NC(O)C(=O)[CH]O + hydrogen atom ([H]) | 331 |
| C-H | CC(=O)N[C](O)C(=O)CO + hydrogen atom ([H]) | 313 |